Calculated acidities of O=C(c1nc[nH]c1Cl)C12CCNCC1OCC2 (gas phase, 298.15 K, ±0.03 eV)

ion formed,atom,deprotonation enthalpy (eV)
O=C(c1nc[n-]c1Cl)C12CCNCC1OCC2,N,13.975
O=C(c1nc[nH]c1Cl)C12CC[N-]CC1OCC2,N,16.886